**Computed torsional energies (isolated molecules, the rest relaxed at each angle, atoms numbered as in the SMILES, hydrogens last, from a machine-learned potential, ±0.004 eV)**

C[Si](C)(C)/C=C/CF

C5-C6-C7-F8 angle (degrees): torsional energy (eV)
0: 0.000
30: 0.054
60: 0.117
90: 0.062
120: 0.012
150: 0.032
180: 0.073
210: 0.032
240: 0.012
270: 0.062
300: 0.117
330: 0.054

O=[N+]([O-])c1ccc(C2=CCCS2(=O)=O)cc1

O1-N2-C4-C5 angle (degrees): torsional energy (eV)
0: 0.000
30: 0.039
60: 0.158
90: 0.238
120: 0.157
150: 0.039
180: 0.000
210: 0.039
240: 0.157
270: 0.238
300: 0.158
330: 0.039